Computed bond lengths and angles (gas phase, atoms numbered as in the SMILES, hydrogens last):

CC(=O)N/C=C\[C@@H]1CCCN[C@@]1(B(O)O)[Si](C)(C)C:

| bond | length (Å) |
| --- | --- |
| C1-C2 | 1.509 |
| C2=O3 | 1.216 |
| C2-N4 | 1.369 |
| N4-C5 | 1.394 |
| C5=C6 | 1.338 |
| C6-C7 | 1.509 |
| C7-C8 | 1.532 |
| C8-C9 | 1.524 |
| C9-C10 | 1.523 |
| C10-N11 | 1.468 |
| N11-C12 | 1.491 |
| C12-B13 | 1.581 |
| B13-O14 | 1.371 |
| B13-O15 | 1.361 |
| C12-Si16 | 1.922 |
| Si16-C17 | 1.869 |
| Si16-C18 | 1.873 |
| Si16-C19 | 1.866 |
| C12-C7 | 1.559 |
| C1-H20 | 1.088 |
| C1-H21 | 1.090 |
| C1-H22 | 1.086 |
| N4-H23 | 1.007 |
| C5-H24 | 1.081 |
| C6-H25 | 1.083 |
| C7-H26 | 1.098 |
| C8-H27 | 1.091 |
| C8-H28 | 1.093 |
| C9-H29 | 1.094 |
| C9-H30 | 1.092 |
| C10-H31 | 1.091 |
| C10-H32 | 1.094 |
| N11-H33 | 1.015 |
| O14-H34 | 0.961 |
| O15-H35 | 0.967 |
| C17-H36 | 1.092 |
| C17-H37 | 1.090 |
| C17-H38 | 1.091 |
| C18-H39 | 1.092 |
| C18-H40 | 1.092 |
| C18-H41 | 1.090 |
| C19-H42 | 1.091 |
| C19-H43 | 1.092 |
| C19-H44 | 1.088 |

| angle | value (degrees) |
| --- | --- |
| C1-C2-O3 | 122.5 |
| C1-C2-N4 | 114.7 |
| O3-C2-N4 | 122.8 |
| C2-N4-C5 | 121.3 |
| N4-C5-C6 | 126.2 |
| C5-C6-C7 | 130.8 |
| C6-C7-C8 | 115.0 |
| C6-C7-C12 | 117.5 |
| C8-C7-C12 | 109.8 |
| C7-C8-C9 | 109.1 |
| C8-C9-C10 | 110.5 |
| C9-C10-N11 | 114.4 |
| C10-N11-C12 | 112.9 |
| N11-C12-B13 | 104.9 |

CP(C)/C=C/C=N/B(O)O:

| bond | length (Å) |
| --- | --- |
| C1-P2 | 1.839 |
| P2-C3 | 1.832 |
| P2-C4 | 1.804 |
| C4=C5 | 1.344 |
| C5-C6 | 1.456 |
| C6=N7 | 1.276 |
| N7-B8 | 1.457 |
| B8-O9 | 1.364 |
| B8-O10 | 1.363 |
| C1-H11 | 1.089 |
| C1-H12 | 1.090 |
| C1-H13 | 1.089 |
| C3-H14 | 1.089 |
| C3-H15 | 1.089 |
| C3-H16 | 1.090 |
| C4-H17 | 1.088 |
| C5-H18 | 1.083 |
| C6-H19 | 1.097 |
| O9-H20 | 0.958 |
| O10-H21 | 0.959 |

| angle | value (degrees) |
| --- | --- |
| C1-P2-C3 | 100.2 |
| C1-P2-C4 | 98.8 |
| C3-P2-C4 | 101.4 |
| P2-C4-C5 | 127.1 |
| C4-C5-C6 | 121.6 |
| C5-C6-N7 | 122.2 |
| C6-N7-B8 | 119.3 |
| N7-B8-O9 | 119.9 |
| N7-B8-O10 | 120.9 |
| O9-B8-O10 | 119.2 |

C#C[C@@H]1CCCCC[C@@H]1C(C)C:

| bond | length (Å) |
| --- | --- |
| C1#C2 | 1.207 |
| C2-C3 | 1.466 |
| C3-C4 | 1.544 |
| C4-C5 | 1.530 |
| C5-C6 | 1.529 |
| C6-C7 | 1.527 |
| C7-C8 | 1.528 |
| C8-C9 | 1.536 |
| C9-C10 | 1.538 |
| C10-C11 | 1.527 |
| C10-C12 | 1.527 |
| C9-C3 | 1.543 |
| C1-H13 | 1.061 |
| C3-H14 | 1.092 |
| C4-H15 | 1.091 |
| C4-H16 | 1.091 |
| C5-H17 | 1.093 |
| C5-H18 | 1.091 |
| C6-H19 | 1.094 |
| C6-H20 | 1.092 |
| C7-H21 | 1.092 |
| C7-H22 | 1.094 |
| C8-H23 | 1.094 |
| C8-H24 | 1.090 |
| C9-H25 | 1.096 |
| C10-H26 | 1.094 |
| C11-H27 | 1.089 |
| C11-H28 | 1.090 |
| C11-H29 | 1.092 |
| C12-H30 | 1.093 |
| C12-H31 | 1.090 |
| C12-H32 | 1.088 |

| angle | value (degrees) |
| --- | --- |
| C1-C2-C3 | 178.3 |
| C2-C3-C4 | 108.7 |
| C2-C3-C9 | 111.7 |
| C4-C3-C9 | 114.0 |
| C3-C4-C5 | 115.8 |
| C4-C5-C6 | 112.9 |
| C5-C6-C7 | 116.3 |
| C6-C7-C8 | 115.3 |
| C7-C8-C9 | 112.5 |
| C8-C9-C10 | 112.8 |
| C8-C9-C3 | 111.3 |
| C10-C9-C3 | 112.9 |
| C9-C10-C11 | 110.7 |
| C9-C10-C12 | 112.5 |

C#C[C@@H]1CCCCC[C@H]1C(C)C:

| bond | length (Å) |
| --- | --- |
| C1#C2 | 1.207 |
| C2-C3 | 1.467 |
| C3-C4 | 1.538 |
| C4-C5 | 1.529 |
| C5-C6 | 1.527 |
| C6-C7 | 1.525 |
| C7-C8 | 1.530 |
| C8-C9 | 1.534 |
| C9-C10 | 1.541 |
| C10-C11 | 1.526 |
| C10-C12 | 1.525 |
| C9-C3 | 1.547 |
| C1-H13 | 1.061 |
| C3-H14 | 1.094 |
| C4-H15 | 1.092 |
| C4-H16 | 1.090 |
| C5-H17 | 1.094 |
| C5-H18 | 1.091 |
| C6-H19 | 1.092 |
| C6-H20 | 1.095 |
| C7-H21 | 1.092 |
| C7-H22 | 1.094 |
| C8-H23 | 1.091 |
| C8-H24 | 1.094 |
| C9-H25 | 1.095 |
| C10-H26 | 1.094 |
| C11-H27 | 1.090 |
| C11-H28 | 1.091 |
| C11-H29 | 1.090 |
| C12-H30 | 1.091 |
| C12-H31 | 1.090 |
| C12-H32 | 1.090 |

| angle | value (degrees) |
| --- | --- |
| C1-C2-C3 | 178.1 |
| C2-C3-C4 | 109.9 |
| C2-C3-C9 | 109.0 |
| C4-C3-C9 | 115.5 |
| C3-C4-C5 | 115.2 |
| C4-C5-C6 | 112.7 |
| C5-C6-C7 | 115.6 |
| C6-C7-C8 | 115.9 |
| C7-C8-C9 | 113.3 |
| C8-C9-C10 | 113.1 |
| C8-C9-C3 | 113.7 |
| C10-C9-C3 | 109.7 |
| C9-C10-C11 | 113.1 |
| C9-C10-C12 | 111.5 |

C=Cc1c(Cl)ncc(C(C)=O)c1O:

| bond | length (Å) |
| --- | --- |
| C1=C2 | 1.340 |
| C2-C3 | 1.464 |
| C3:C4 | 1.402 |
| C4-Cl5 | 1.733 |
| C4:N6 | 1.327 |
| N6:C7 | 1.325 |
| C7:C8 | 1.393 |
| C8-C9 | 1.470 |
| C9-C10 | 1.503 |
| C9=O11 | 1.230 |
| C8:C12 | 1.411 |
| C12-O13 | 1.327 |
| C12:C3 | 1.411 |
| C1-H14 | 1.080 |
| C1-H15 | 1.075 |
| C2-H16 | 1.080 |
| C7-H17 | 1.082 |
| C10-H18 | 1.089 |
| C10-H19 | 1.089 |
| C10-H20 | 1.085 |
| O13-H21 | 0.988 |

| angle | value (degrees) |
| --- | --- |
| C1-C2-C3 | 128.6 |
| C2-C3-C4 | 121.2 |
| C2-C3-C12 | 124.2 |
| C4-C3-C12 | 114.6 |
| C3-C4-Cl5 | 119.7 |
| C3-C4-N6 | 126.9 |
| Cl5-C4-N6 | 113.4 |
| C4-N6-C7 | 116.7 |
| N6-C7-C8 | 124.1 |
| C7-C8-C9 | 121.6 |
| C7-C8-C12 | 117.7 |
| C9-C8-C12 | 120.6 |
| C8-C9-C10 | 119.7 |
| C8-C9-O11 | 120.7 |